Conformers of O=C(OCCC(F)F)[C@@]1(O)Cc2nncc(F)c2C1 (calculated, isolated molecules, atoms numbered as in the SMILES, hydrogens last, machine-learned potential, ±0.1 kcal/mol)

conformer  shape                                                                                                                     energy above the lowest (kcal/mol)
1          O1-C2-O3-C4 2°; C2-O3-C4-C5 76°; O3-C4-C5-C6 64°; C4-C5-C6-F7 -68°; O1-C2-C9-O10 0°; hydrogen bond O10-H···O1 2.02 Å      0.00
2          O1-C2-O3-C4 0°; C2-O3-C4-C5 -175°; O3-C4-C5-C6 -177°; C4-C5-C6-F7 60°; O1-C2-C9-O10 4°; hydrogen bond O10-H···O1 2.03 Å   0.45
3          O1-C2-O3-C4 0°; C2-O3-C4-C5 82°; O3-C4-C5-C6 -176°; C4-C5-C6-F7 -178°; O1-C2-C9-O10 -5°; hydrogen bond O10-H···O1 2.02 Å  0.81
4          O1-C2-O3-C4 0°; C2-O3-C4-C5 82°; O3-C4-C5-C6 -179°; C4-C5-C6-F7 -178°; O1-C2-C9-O10 4°; hydrogen bond O10-H···O1 2.02 Å   0.81
5          O1-C2-O3-C4 -2°; C2-O3-C4-C5 81°; O3-C4-C5-C6 171°; C4-C5-C6-F7 56°; O1-C2-C9-O10 -5°; hydrogen bond O10-H···O1 2.03 Å    0.97